Electron affinities of radicals (calculated, isolated molecules, 298.15 K, from a machine-learned potential, ±0.02 eV):

radical: anion; electron affinity (eV)
COCN(C)C(=O)[CH]C(C)(C)C: COCN(C)C(=O)[CH-]C(C)(C)C; 1.834